**Geometry, calculated (gas phase, Å, at the energy minimum)**

36
C15H19NO
C 0.6545 -3.4866 -0.2296
H -3.6440 2.7571 0.3530
H 2.0335 -2.1932 0.7449
C -1.9532 3.7697 2.9945
H 3.3210 -0.2480 -0.4773
C 0.2210 -1.0980 0.4492
C -1.0234 2.0431 1.4481
C -0.1796 1.2585 1.0786
H -0.3396 -3.3281 -3.3178
H -0.1931 -1.4251 1.4048
C -3.9186 4.1724 1.9983
H -3.3265 5.1667 3.7645
H 0.6529 0.8752 -1.4583
C 1.9452 -1.6545 -1.3309
C -2.0200 2.9609 1.8790
C 1.4479 0.7625 -0.7181
C 0.9872 -1.8132 -2.5115
H 1.5166 -1.6206 -3.4479
C 2.4963 -0.2362 -1.1964
C -3.2751 3.2227 1.2493
C 0.4051 -3.2159 -2.5326
H -1.1781 3.8728 3.7316
C 0.8214 0.3042 0.6038
N -3.1071 4.4961 3.0539
H 2.9156 0.0890 -2.1513
H 2.7878 -2.3326 -1.5097
H 1.2045 -3.9497 -2.7066
H -0.6124 -1.0526 -0.2542
H -4.8775 4.6401 1.8700
H 0.1679 -1.0959 -2.4479
O -0.2527 -3.5199 -1.3158
H 1.6199 0.2503 1.3531
C 1.2634 -2.1049 -0.0309
H 0.0885 -3.7938 0.6491
H 1.8966 1.7474 -0.5868
H 1.4540 -4.2200 -0.4021
SMILES: C(#C[C@@H]1CC[C@@H]2CCOC[C@@H]2C1)c1cc[nH]c1